Proton affinities (calculated, isolated molecules, 298.15 K, ±0.02 eV)

**Sc1c[nH]c2ccccc12**

ion formed: atom, proton affinity (eV)
- [SH2+]c1c[nH]c2ccccc12: S, 8.383

**COc1cc[nH]c1F**

- C[OH+]c1cc[nH]c1F: O, 8.215